# Bonds broken and formed (calculated, isolated molecules, 298.15 K, bond dissociation enthalpies in kJ/mol, ±2 kJ/mol)

CC(C)(C)C1CCN(C(F)(F)F)CC1 + F -> FC1CCN(C(F)(F)F)CC1 + CC(C)C: ΔH 35.0 kJ/mol
  broken: C-C in CC(C)(C)C1CCN(C(F)(F)F)CC1 351.5, F-H in F 570.3
  formed: C-F in FC1CCN(C(F)(F)F)CC1 481.9, C-H in CC(C)C 404.9

CC(C)(C)C1CCN(C(N)=O)CC1 + C -> CC(C)(C)C + NC(=O)N1CCCCC1: ΔH 5.7 kJ/mol
  broken: C-C in CC(C)(C)C1CCN(C(N)=O)CC1 347.9, C-H in C 438.0
  formed: C-C in CC(C)(C)C 366.4, C-H in NC(=O)N1CCCCC1 413.8

CC(C)(C)C1CCN(Cc2ccccc2)CC1 + OO -> CC(C)(C)C1CCN(CO)CC1 + Oc1ccccc1: ΔH -235.0 kJ/mol
  broken: C-C in CC(C)(C)C1CCN(Cc2ccccc2)CC1 399.0, O-O in OO 209.5
  formed: C-O in CC(C)(C)C1CCN(CO)CC1 377.6, C-O in Oc1ccccc1 465.9

CC(C)(C)N1CCC(CN)CC1 + F -> NCF + CC(C)(C)N1CCCCC1: ΔH 22.7 kJ/mol
  broken: C-C in CC(C)(C)N1CCC(CN)CC1 342.4, F-H in F 570.3
  formed: C-F in NCF 475.2, C-H in CC(C)(C)N1CCCCC1 414.8

CC(C)(C)N1CCC(CO)CC1 + BrBr -> OCBr + CC(C)(C)N1CCC(Br)CC1: ΔH -37.5 kJ/mol
  broken: C-C in CC(C)(C)N1CCC(CO)CC1 360.7, Br-Br in BrBr 192.5
  formed: C-Br in OCBr 287.5, C-Br in CC(C)(C)N1CCC(Br)CC1 303.2

CC(C)(C)N1CCC(F)CC1 + Br -> CC(C)(C)N1CCC(Br)CC1 + F: ΔH -25.2 kJ/mol
  broken: C-F in CC(C)(C)N1CCC(F)CC1 483.6, Br-H in Br 364.7
  formed: C-Br in CC(C)(C)N1CCC(Br)CC1 303.2, F-H in F 570.3